Computed positions (Å), relaxed molecules. Atoms in the order of the SMILES, hydrogens last

C[S@](=O)[C@@](N)(C#N)C[Si](C)(C)C

28
C[S@](=O)[C@@](N)(C#N)C[Si](C)(C)C
C 1.394 1.336 3.005
S 0.039 2.170 2.180
O -1.218 1.622 2.744
C 0.146 1.350 0.473
N -0.956 1.884 -0.295
C 1.424 1.781 -0.093
N 2.460 2.148 -0.456
C 0.035 -0.160 0.598
Si -0.329 -1.111 -1.006
C 0.100 -2.890 -0.620
C 0.735 -0.481 -2.399
C -2.136 -1.005 -1.452
H 2.318 1.513 2.456
H 1.462 1.772 3.999
H 1.162 0.276 3.078
H -0.902 2.894 -0.360
H -1.820 1.651 0.185
H 0.958 -0.562 1.019
H -0.764 -0.367 1.319
H -0.491 -3.268 0.215
H -0.097 -3.529 -1.482
H 1.155 -2.998 -0.362
H 0.491 0.553 -2.645
H 1.798 -0.526 -2.154
H 0.573 -1.086 -3.293
H -2.771 -1.273 -0.606
H -2.363 -1.696 -2.266
H -2.403 -0.001 -1.779

N#CC/C=C/C(O)O

15
N#CC/C=C/C(O)O
N 2.626 0.180 2.333
C 1.920 0.849 1.711
C 1.014 1.671 0.911
C 0.137 0.870 -0.013
C 0.146 -0.456 -0.109
C -0.757 -1.231 -1.019
O -1.510 -2.179 -0.303
O -1.583 -0.335 -1.714
H 0.399 2.264 1.590
H 1.611 2.381 0.336
H -0.537 1.446 -0.632
H 0.814 -1.057 0.495
H -0.167 -1.830 -1.716
H -1.959 -1.710 0.407
H -2.154 -0.862 -2.276

CC(=O)C[C@H](O)[C@H](O)Cl

18
CC(=O)C[C@H](O)[C@H](O)Cl
C 1.148 1.891 -1.357
C 0.801 1.180 -0.085
O 1.619 1.011 0.800
C -0.644 0.749 0.090
C -0.856 -0.584 0.799
O -0.062 -0.745 1.952
C -0.691 -1.811 -0.102
O -0.712 -2.955 0.646
Cl 0.855 -1.696 -1.071
H 0.470 2.733 -1.506
H 2.175 2.237 -1.326
H 1.007 1.206 -2.193
H -1.113 1.536 0.688
H -1.150 0.736 -0.876
H -1.896 -0.635 1.130
H 0.758 -0.245 1.806
H -1.470 -1.865 -0.857
H -0.237 -2.742 1.462